**Bonds broken and formed, computed (isolated molecules, 298.15 K, bond dissociation enthalpies in kJ/mol, from a machine-learned potential, ±2 kJ/mol)**

C=C(C)C1CCCC1=O + ClCl -> C=C(C)Cl + O=C1CCCC1Cl: ΔH -86 kJ/mol
  broken: C-C in C=C(C)C1CCCC1=O 375, Cl-Cl in ClCl 242
  formed: C-Cl in C=C(C)Cl 393, C-Cl in O=C1CCCC1Cl 310

CC#CC(Cl)Cl + F -> CF + C#CC(Cl)Cl: ΔH 83 kJ/mol
  broken: C-C in CC#CC(Cl)Cl 536, F-H in F 570
  formed: C-F in CF 461, C-H in C#CC(Cl)Cl 562

CCCC(=O)C(=O)O + ClCl -> Cl + CCC(Cl)C(=O)C(=O)O: ΔH -107 kJ/mol
  broken: H-C in CCCC(=O)C(=O)O 375, Cl-Cl in ClCl 242
  formed: H-Cl in Cl 431, C-Cl in CCC(Cl)C(=O)C(=O)O 293